Deprotonation enthalpies (computed, gas phase, 298.15 K, machine-learned potential, ±2 kJ/mol)

COC(=O)C(O)C(C)=O:

| ion formed | atom | deprotonation enthalpy (kJ/mol) |
| --- | --- | --- |
| COC(=O)[C-](O)C(C)=O | C | 1426.0 |
| [CH2-]C(=O)C(O)C(=O)OC | C | 1468.3 |
| COC(=O)C([O-])C(C)=O | O | 1501.9 |

COC(O)C(=O)CO:

| ion formed | atom | deprotonation enthalpy (kJ/mol) |
| --- | --- | --- |
| COC(O)C(=O)[CH-]O | C | 1452.7 |
| COC([O-])C(=O)CO | O | 1470.0 |
| CO[C-](O)C(=O)CO | C | 1496.8 |
| COC(O)C(=O)C[O-] | O | 1514.7 |

COC(O)C(C)=O:

| ion formed | atom | deprotonation enthalpy (kJ/mol) |
| --- | --- | --- |
| [CH2-]C(=O)C(O)OC | C | 1480.8 |
| COC([O-])C(C)=O | O | 1498.3 |
| CO[C-](O)C(C)=O | C | 1538.2 |

COCC(O)C(=O)CF:

| ion formed | atom | deprotonation enthalpy (kJ/mol) |
| --- | --- | --- |
| COC[C-](O)C(=O)CF | C | 1464.8 |
| COCC(O)C(=O)[CH-]F | C | 1479.8 |
| COCC([O-])C(=O)CF | O | 1506.0 |

CS(=O)(=O)CC(=O)CO:

| ion formed | atom | deprotonation enthalpy (kJ/mol) |
| --- | --- | --- |
| CS(=O)(=O)[CH-]C(=O)CO | C | 1389.4 |
| CS(=O)(=O)CC(=O)[CH-]O | C | 1438.3 |
| CS(=O)(=O)CC(=O)C[O-] | O | 1473.3 |
| [CH2-]S(=O)(=O)CC(=O)CO | C | 1476.7 |

CS(=O)CC(=O)C(O)S:

| ion formed | atom | deprotonation enthalpy (kJ/mol) |
| --- | --- | --- |
| CS(=O)CC(=O)C(O)[S-] | S | 1379.4 |
| CS(=O)[CH-]C(=O)C(O)S | C | 1398.8 |
| CS(=O)CC(=O)[C-](O)S | C | 1427.1 |
| [CH2-]S(=O)CC(=O)C(O)S | C | 1482.5 |